Computed effects of one substituent (isolated molecules, 298.15 K, machine-learned potential, ±2 kJ/mol)

Bond dissociation enthalpy

substituent: molecule, product, bond dissociation enthalpy (kJ/mol)
dimethylamino: CN(C)c1cccc(C(=O)O)c1, CN(C)c1c[c]cc(C(=O)O)c1 + [H], 470.8
tert-butyl: CC(C)(C)c1cccc(C(=O)O)c1, CC(C)(C)c1c[c]cc(C(=O)O)c1 + [H], 471.7
aminomethyl: NCc1cccc(C(=O)O)c1, NCc1c[c]cc(C(=O)O)c1 + [H], 471.7
amino: Nc1cccc(C(=O)O)c1, Nc1c[c]cc(C(=O)O)c1 + [H], 472.1
isopropyl: CC(C)c1cccc(C(=O)O)c1, CC(C)c1c[c]cc(C(=O)O)c1 + [H], 472.1
ethyl: CCc1cccc(C(=O)O)c1, CCc1c[c]cc(C(=O)O)c1 + [H], 472.2
benzyl: O=C(O)c1cccc(Cc2ccccc2)c1, O=C(O)c1c[c]cc(Cc2ccccc2)c1 + [H], 472.2
methyl: Cc1cccc(C(=O)O)c1, Cc1c[c]cc(C(=O)O)c1 + [H], 472.2
cyclopropyl: O=C(O)c1cccc(C2CC2)c1, O=C(O)c1c[c]cc(C2CC2)c1 + [H], 472.3
hydroxymethyl: O=C(O)c1cccc(CO)c1, O=C(O)c1c[c]cc(CO)c1 + [H], 472.5
acetamido: CC(=O)Nc1cccc(C(=O)O)c1, CC(=O)Nc1c[c]cc(C(=O)O)c1 + [H], 472.7
phenyl: O=C(O)c1cccc(-c2ccccc2)c1, O=C(O)c1c[c]cc(-c2ccccc2)c1 + [H], 472.7
methylthio: CSc1cccc(C(=O)O)c1, CSc1c[c]cc(C(=O)O)c1 + [H], 472.7
vinyl: C=Cc1cccc(C(=O)O)c1, C=Cc1c[c]cc(C(=O)O)c1 + [H], 472.7
methoxy: COc1cccc(C(=O)O)c1, COc1c[c]cc(C(=O)O)c1 + [H], 472.8
H: O=C(O)c1ccccc1, O=C(O)c1c[c]ccc1 + [H], 472.9
hydroxy: O=C(O)c1cccc(O)c1, O=C(O)c1c[c]cc(O)c1 + [H], 473.2
acetyl: CC(=O)c1cccc(C(=O)O)c1, CC(=O)c1c[c]cc(C(=O)O)c1 + [H], 473.3
mercapto: O=C(O)c1cccc(S)c1, O=C(O)c1c[c]cc(S)c1 + [H], 473.7
bromo: O=C(O)c1cccc(Br)c1, O=C(O)c1c[c]cc(Br)c1 + [H], 473.8
carbamoyl: NC(=O)c1cccc(C(=O)O)c1, NC(=O)c1c[c]cc(C(=O)O)c1 + [H], 473.9
formyl: O=Cc1cccc(C(=O)O)c1, O=Cc1c[c]cc(C(=O)O)c1 + [H], 474.0
acetoxy: CC(=O)Oc1cccc(C(=O)O)c1, CC(=O)Oc1c[c]cc(C(=O)O)c1 + [H], 474.1
ethynyl: C#Cc1cccc(C(=O)O)c1, C#Cc1c[c]cc(C(=O)O)c1 + [H], 474.2
chloro: O=C(O)c1cccc(Cl)c1, O=C(O)c1c[c]cc(Cl)c1 + [H], 474.2
fluoro: O=C(O)c1cccc(F)c1, O=C(O)c1c[c]cc(F)c1 + [H], 474.5
methoxycarbonyl: COC(=O)c1cccc(C(=O)O)c1, COC(=O)c1c[c]cc(C(=O)O)c1 + [H], 474.7
carboxy: O=C(O)c1cccc(C(=O)O)c1, O=C(O)c1c[c]cc(C(=O)O)c1 + [H], 475.1
methylsulfonyl: CS(=O)(=O)c1cccc(C(=O)O)c1, CS(=O)(=O)c1c[c]cc(C(=O)O)c1 + [H], 475.4
trifluoromethyl: O=C(O)c1cccc(C(F)(F)F)c1, O=C(O)c1c[c]cc(C(F)(F)F)c1 + [H], 475.9
cyano: N#Cc1cccc(C(=O)O)c1, N#Cc1c[c]cc(C(=O)O)c1 + [H], 476.3
nitro: O=C(O)c1cccc([N+](=O)[O-])c1, O=C(O)c1c[c]cc([N+](=O)[O-])c1 + [H], 476.7

Deprotonation enthalpy

substituent: molecule, product, deprotonation enthalpy (kJ/mol)
nitro: C=CCNC(=O)C[N+](=O)[O-], C=CCNC(=O)[CH-][N+](=O)[O-], 1384.2
azidocarbonyl: C=CCNC(=O)CC(=O)N=[N+]=[N-], C=CCNC(=O)[CH-]C(=O)N=[N+]=[N-], 1386.5
formyl: C=CCNC(=O)CC=O, C=CCNC(=O)[CH-]C=O, 1407.8
acetyl: C=CCNC(=O)CC(C)=O, C=CCNC(=O)[CH-]C(C)=O, 1420.6
carboxy: C=CCNC(=O)CC(=O)O, C=CCNC(=O)[CH-]C(=O)O, 1422.4
cyano: C=CCNC(=O)CC#N, C=CCNC(=O)[CH-]C#N, 1435.4
methylsulfonyl: C=CCNC(=O)CS(C)(=O)=O, C=CCNC(=O)[CH-]S(C)(=O)=O, 1435.7
methoxycarbonyl: C=CCNC(=O)CC(=O)OC, C=CCNC(=O)[CH-]C(=O)OC, 1438.6
carbamoyl: C=CCNC(=O)CC(N)=O, C=CCNC(=O)[CH-]C(N)=O, 1454.2
dimethylphosphoryl: C=CCNC(=O)CP(C)(C)=O, C=CCNC(=O)[CH-]P(C)(C)=O, 1478.5
ethynyl: C#CCC(=O)NCC=C, C#C[CH-]C(=O)NCC=C, 1485.3
trifluoromethyl: C=CCNC(=O)CC(F)(F)F, C=CCNC(=O)[CH-]C(F)(F)F, 1488.6
phenyl: C=CCNC(=O)Cc1ccccc1, C=CCNC(=O)[CH-]c1ccccc1, 1492.5
vinyl: C=CCNC(=O)CC=C, C=C[CH-]C(=O)NCC=C, 1501.1
methylsulfonyloxy: C=CCNC(=O)COS(C)(=O)=O, C=CCNC(=O)[CH-]OS(C)(=O)=O, 1502.3
azido: C=CCNC(=O)CN=[N+]=[N-], C=CCNC(=O)[CH-]N=[N+]=[N-], 1507.6
methylthio: C=CCNC(=O)CSC, C=CCNC(=O)[CH-]SC, 1510.2
mercapto: C=CCNC(=O)CS, C=CCNC(=O)[CH-]S, 1510.2
acetamido: C=CCNC(=O)CNC(C)=O, C=CCNC(=O)[CH-]NC(C)=O, 1519.1
bromo: C=CCNC(=O)CBr, C=CCNC(=O)[CH-]Br, 1525.3
chloro: C=CCNC(=O)CCl, C=CCNC(=O)[CH-]Cl, 1530.0
hydroxymethyl: C=CCNC(=O)CCO, C=CCNC(=O)[CH-]CO, 1536.3
acetoxy: C=CCNC(=O)COC(C)=O, C=CCNC(=O)[CH-]OC(C)=O, 1543.0
phenoxy: C=CCNC(=O)COc1ccccc1, C=CCNC(=O)[CH-]Oc1ccccc1, 1545.0
benzyl: C=CCNC(=O)CCc1ccccc1, C=CCNC(=O)[CH-]Cc1ccccc1, 1547.8
aminomethyl: C=CCNC(=O)CCN, C=CCNC(=O)[CH-]CN, 1551.6
tert-butyl: C=CCNC(=O)CC(C)(C)C, C=CCNC(=O)[CH-]C(C)(C)C, 1554.3
cyclopropyl: C=CCNC(=O)CC1CC1, C=CCNC(=O)[CH-]C1CC1, 1557.5
isopropyl: C=CCNC(=O)CC(C)C, C=CCNC(=O)[CH-]C(C)C, 1560.8
hydroxy: C=CCNC(=O)CO, C=CCNC(=O)[CH-]O, 1563.5
dimethylamino: C=CCNC(=O)CN(C)C, C=CCNC(=O)[CH-]N(C)C, 1564.5
ethyl: C=CCNC(=O)CCC, C=CCNC(=O)[CH-]CC, 1565.1
fluoro: C=CCNC(=O)CF, C=CCNC(=O)[CH-]F, 1567.3
methyl: C=CCNC(=O)CC, C=CCNC(=O)[CH-]C, 1569.2
H: C=CCNC(C)=O, C=CCNC([CH2-])=O, 1570.1
amino: C=CCNC(=O)CN, C=CCNC(=O)[CH-]N, 1571.1
methoxy: C=CCNC(=O)COC, C=CCNC(=O)[CH-]OC, 1572.4

Hydration of the carbonyl group with O

substituent: molecule, product, reaction enthalpy (kJ/mol)
carbamoyl: NC(=O)CCCC=O, NC(=O)CCCC(O)O, -40.5
carboxy: O=CCCCC(=O)O, O=C(O)CCCC(O)O, -35.8
oxiranyl: O=CCCCC1CO1, OC(O)CCCC1CO1, -35.1
dimethylamino: CN(C)CCCC=O, CN(C)CCCC(O)O, -34.6
methoxy: COCCCC=O, COCCCC(O)O, -34.4
methylsulfinyl: CS(=O)CCCC=O, CS(=O)CCCC(O)O, -33.1
acetoxy: CC(=O)OCCCC=O, CC(=O)OCCCC(O)O, -29.8
methoxymethyl: COCCCCC=O, COCCCCC(O)O, -29.7
isopropenyl: C=C(C)CCCC=O, C=C(C)CCCC(O)O, -29.5
tert-butyl: CC(C)(C)CCCC=O, CC(C)(C)CCCC(O)O, -29.1
methyl: CCCCC=O, CCCCC(O)O, -29.1
trimethylsilyl: C[Si](C)(C)CCCC=O, C[Si](C)(C)CCCC(O)O, -28.7
isopropyl: CC(C)CCCC=O, CC(C)CCCC(O)O, -28.7
benzyl: O=CCCCCc1ccccc1, OC(O)CCCCc1ccccc1, -28.4
dimethylphosphino: CP(C)CCCC=O, CP(C)CCCC(O)O, -28.2
methylthio: CSCCCC=O, CSCCCC(O)O, -28.1
chloromethyl: O=CCCCCCl, OC(O)CCCCCl, -27.8
vinyl: C=CCCCC=O, C=CCCCC(O)O, -27.7
propargyl: C#CCCCCC=O, C#CCCCCC(O)O, -27.7
hydroxymethyl: O=CCCCCO, OCCCCC(O)O, -27.6
difluoromethyl: O=CCCCC(F)F, OC(O)CCCC(F)F, -27.6
2-hydroxyethyl: O=CCCCCCO, OCCCCCC(O)O, -27.5
4-nitrophenyl: O=CCCCc1ccc([N+](=O)[O-])cc1, O=[N+]([O-])c1ccc(CCCC(O)O)cc1, -27.4
4-(trifluoromethyl)phenyl: O=CCCCc1ccc(C(F)(F)F)cc1, OC(O)CCCc1ccc(C(F)(F)F)cc1, -27.4
4-pyridyl: O=CCCCc1ccncc1, OC(O)CCCc1ccncc1, -27.4
propynyl: CC#CCCCC=O, CC#CCCCC(O)O, -27.4
4-cyanophenyl: N#Cc1ccc(CCCC=O)cc1, N#Cc1ccc(CCCC(O)O)cc1, -27.3
phenyl: O=CCCCc1ccccc1, OC(O)CCCc1ccccc1, -27.2
2-furyl: O=CCCCc1ccco1, OC(O)CCCc1ccco1, -27.2
4-methylphenyl: Cc1ccc(CCCC=O)cc1, Cc1ccc(CCCC(O)O)cc1, -27.0
chloro: O=CCCCCl, OC(O)CCCCl, -26.9
trifluoromethyl: O=CCCCC(F)(F)F, OC(O)CCCC(F)(F)F, -26.9
bromo: O=CCCCBr, OC(O)CCCBr, -26.8
ethyl: CCCCCC=O, CCCCCC(O)O, -26.7
4-methoxyphenyl: COc1ccc(CCCC=O)cc1, COc1ccc(CCCC(O)O)cc1, -26.6
trifluoromethoxy: O=CCCCOC(F)(F)F, OC(O)CCCOC(F)(F)F, -26.6
ethynyl: C#CCCCC=O, C#CCCCC(O)O, -26.0
formyl: O=CCCCC=O, O=CCCCC(O)O, -25.9
cyanomethyl: N#CCCCCC=O, N#CCCCCC(O)O, -25.7
dihydroxyboryl: O=CCCCB(O)O, OB(O)CCCC(O)O, -19.3